## Conformers, computed (isolated molecules, atoms numbered as in the SMILES, hydrogens last, machine-learned potential, ±0.4 kJ/mol)

### CC(C)COC(=O)c1cccc(N)c1

| conformer | shape | ΔE (kJ/mol) |
| --- | --- | --- |
| 1 | C1-C2-C4-O5 58°; C2-C4-O5-C6 85°; C4-O5-C6-O7 1°; O5-C6-C8-C9 4°; C11-C12-N13-H27 28° | 0.0 |
| 2 | C1-C2-C4-O5 -61°; C2-C4-O5-C6 178°; C4-O5-C6-O7 1°; O5-C6-C8-C9 -1°; C11-C12-N13-H27 -158° | 0.1 |
| 3 | C1-C2-C4-O5 58°; C2-C4-O5-C6 84°; C4-O5-C6-O7 1°; O5-C6-C8-C9 -179°; C11-C12-N13-H27 -157° | 0.9 |
| 4 | C1-C2-C4-O5 -63°; C2-C4-O5-C6 106°; C4-O5-C6-O7 2°; O5-C6-C8-C9 1°; C11-C12-N13-H27 -158° | 2.1 |
| 5 | C1-C2-C4-O5 63°; C2-C4-O5-C6 -180°; C4-O5-C6-O7 0°; O5-C6-C8-C9 -180°; C11-C12-N13-H27 27° | 2.1 |

### COCc1cccc(/C=C\CCO)c1

| conformer | shape | ΔE (kJ/mol) |
| --- | --- | --- |
| 1 | C1-O2-C3-C4 -177°; O2-C3-C4-C5 -144°; C7-C8-C9-C10 137°; C9-C10-C11-C12 99°; C10-C11-C12-O13 -157°; hydrogen bond O13-H···O2 2.10 Å | 0.0 |
| 2 | C1-O2-C3-C4 -67°; O2-C3-C4-C5 -54°; C7-C8-C9-C10 138°; C9-C10-C11-C12 -116°; C10-C11-C12-O13 66° | 4.5 |
| 3 | C1-O2-C3-C4 67°; O2-C3-C4-C5 -140°; C7-C8-C9-C10 60°; C9-C10-C11-C12 101°; C10-C11-C12-O13 -66° | 4.6 |
| 4 | C1-O2-C3-C4 66°; O2-C3-C4-C5 54°; C7-C8-C9-C10 136°; C9-C10-C11-C12 -115°; C10-C11-C12-O13 65° | 5.0 |
| 5 | C1-O2-C3-C4 -67°; O2-C3-C4-C5 -58°; C7-C8-C9-C10 141°; C9-C10-C11-C12 108°; C10-C11-C12-O13 180° | 6.7 |

### COC/C=C/C=C/C(F)(F)F

| conformer | shape | ΔE (kJ/mol) |
| --- | --- | --- |
| 1 | C1-O2-C3-C4 180°; O2-C3-C4-C5 0°; C4-C5-C6-C7 180°; C6-C7-C8-F9 119° | 0.0 |
| 2 | C1-O2-C3-C4 -71°; O2-C3-C4-C5 124°; C4-C5-C6-C7 180°; C6-C7-C8-F9 -120° | 2.6 |
| 3 | C1-O2-C3-C4 177°; O2-C3-C4-C5 127°; C4-C5-C6-C7 -180°; C6-C7-C8-F9 -121° | 3.2 |
| 4 | C1-O2-C3-C4 -82°; O2-C3-C4-C5 -9°; C4-C5-C6-C7 -180°; C6-C7-C8-F9 -121° | 3.3 |
| 5 | C1-O2-C3-C4 78°; O2-C3-C4-C5 121°; C4-C5-C6-C7 -179°; C6-C7-C8-F9 1° | 8.5 |

### COC/C=C/C=C\C(F)(F)F

| conformer | shape | ΔE (kJ/mol) |
| --- | --- | --- |
| 1 | C1-O2-C3-C4 180°; O2-C3-C4-C5 0°; C4-C5-C6-C7 180°; C6-C7-C8-F9 0° | 0.0 |
| 2 | C1-O2-C3-C4 -71°; O2-C3-C4-C5 124°; C4-C5-C6-C7 180°; C6-C7-C8-F9 120° | 1.0 |
| 3 | C1-O2-C3-C4 178°; O2-C3-C4-C5 128°; C4-C5-C6-C7 -179°; C6-C7-C8-F9 7° | 1.6 |
| 4 | C1-O2-C3-C4 -81°; O2-C3-C4-C5 -8°; C4-C5-C6-C7 -176°; C6-C7-C8-F9 140° | 2.2 |
| 5 | C1-O2-C3-C4 -80°; O2-C3-C4-C5 -124°; C4-C5-C6-C7 178°; C6-C7-C8-F9 -9° | 7.5 |

### COC/C=C\C=C/C(F)(F)F

| conformer | shape | ΔE (kJ/mol) |
| --- | --- | --- |
| 1 | C1-O2-C3-C4 -71°; O2-C3-C4-C5 129°; C4-C5-C6-C7 177°; C6-C7-C8-F9 62° | 0.0 |
| 2 | C1-O2-C3-C4 -71°; O2-C3-C4-C5 -27°; C4-C5-C6-C7 178°; C6-C7-C8-F9 62° | 1.1 |
| 3 | C1-O2-C3-C4 -69°; O2-C3-C4-C5 -34°; C4-C5-C6-C7 179°; C6-C7-C8-F9 -57° | 1.3 |
| 4 | C1-O2-C3-C4 -179°; O2-C3-C4-C5 -1°; C4-C5-C6-C7 178°; C6-C7-C8-F9 112° | 3.9 |

### COC/C=C\C=C\C(F)(F)F

| conformer | shape | ΔE (kJ/mol) |
| --- | --- | --- |
| 1 | C1-O2-C3-C4 -73°; O2-C3-C4-C5 123°; C4-C5-C6-C7 179°; C6-C7-C8-F9 120° | 0.0 |
| 2 | C1-O2-C3-C4 177°; O2-C3-C4-C5 133°; C4-C5-C6-C7 179°; C6-C7-C8-F9 2° | 0.5 |
| 3 | C1-O2-C3-C4 180°; O2-C3-C4-C5 0°; C4-C5-C6-C7 -180°; C6-C7-C8-F9 121° | 0.9 |
| 4 | C1-O2-C3-C4 72°; O2-C3-C4-C5 25°; C4-C5-C6-C7 -179°; C6-C7-C8-F9 0° | 2.0 |
| 5 | C1-O2-C3-C4 81°; O2-C3-C4-C5 132°; C4-C5-C6-C7 180°; C6-C7-C8-F9 124° | 6.9 |